Distorted molecules: computed positions (Å) and forces (kJ/mol/Å, ±0.9); atoms in the order of the SMILES, hydrogens last

C[S@@](=O)CC(=S)OCN:

Energy above the relaxed shape: 436.4 kJ/mol

18
positions, forces
C -0.513 0.634 1.880 -402.9 263.1 360.7
S 1.190 0.702 2.116 121.1 -534.9 69.1
O 1.498 -0.196 3.336 -44.6 231.2 -129.5
C 1.311 -0.851 0.766 685.5 582.1 -281.7
C 0.859 -0.355 -0.614 475.5 245.6 387.9
S 1.672 0.945 -1.313 -15.4 -92.6 -24.7
O -0.276 -0.765 -0.828 -218.9 -447.4 -220.3
C -0.705 -0.571 -2.222 -844.8 -39.5 704.1
N -1.358 0.598 -2.048 11.7 604.1 -270.3
H -1.071 1.262 2.857 172.5 -139.3 -240.0
H -0.849 1.225 1.044 15.4 -0.6 -56.3
H -1.053 -0.306 1.971 68.3 -32.5 -31.4
H 0.968 -1.732 1.087 -163.3 -290.0 171.6
H 2.646 -0.845 0.653 -395.9 -34.2 55.0
H -1.498 -1.344 -2.384 109.7 24.9 6.9
H -0.071 -0.531 -2.890 679.7 -2.6 -565.0
H -0.880 1.574 -1.952 -60.4 -304.1 -46.4
H -2.176 0.602 -1.548 -193.0 -33.4 110.4

COCC(=O)/C=C/C(O)O:

Energy above the relaxed shape: 662.5 kJ/mol

20
positions, forces
C -0.841 0.506 -2.811 -602.7 -859.4 442.3
O -1.770 0.607 -1.552 101.8 380.2 -405.7
C -2.108 -0.556 -1.034 -50.7 204.7 564.8
C -1.018 -1.072 -0.191 -14.1 -162.7 481.7
O -1.096 -2.142 0.446 -15.5 32.4 -203.7
C -0.093 -0.080 0.452 196.6 -669.5 19.0
C 0.988 -0.576 1.116 -139.7 1217.6 -294.6
C 2.068 0.438 1.588 -254.0 -594.6 321.6
O 2.285 0.137 3.060 -375.7 59.5 170.4
O 1.740 1.691 1.417 -1450.4 -631.5 -561.9
H -0.593 1.271 -3.306 129.8 598.3 -300.5
H -0.130 -0.110 -2.427 316.7 -71.8 100.4
H -1.362 -0.356 -3.363 22.7 184.3 -33.1
H -3.016 -0.270 -0.126 251.8 -40.2 -182.5
H -2.699 -1.250 -1.409 -207.2 -317.6 -328.1
H -0.255 0.834 0.218 -41.6 590.5 -120.1
H 1.102 -1.434 1.388 124.4 -949.3 244.8
H 3.002 -0.041 1.396 123.9 90.8 -153.5
H 1.338 0.192 3.624 350.4 -9.3 -246.2
H 2.408 2.023 1.626 1533.8 947.4 485.0

O=C(COC(F)(F)F)OO:

Energy above the relaxed shape: 65.9 kJ/mol

13
positions, forces
O 1.401 0.943 -0.688 30.1 8.9 -34.0
C 1.028 -0.156 -0.386 43.8 -23.1 -52.2
C 0.117 -0.532 0.764 0.0 -8.9 -2.6
O -0.572 0.599 1.259 2.3 1.0 -1.9
C -1.760 0.837 0.670 -3.4 -1.0 1.6
F -1.663 0.915 -0.658 0.6 0.5 -0.4
F -2.228 1.972 1.137 0.3 -0.5 -1.2
F -2.646 -0.131 0.931 1.4 1.5 0.3
O 1.414 -1.274 -1.021 -111.1 -143.4 109.5
O 2.354 -1.158 -2.072 5.9 552.0 49.8
H 0.735 -0.898 1.579 -0.4 1.1 -1.5
H -0.564 -1.326 0.461 2.7 1.9 -0.2
H 2.380 0.014 -1.990 27.9 -390.2 -67.1

COCC/C(=N/O)c1ccc(C#N)cc1:

Energy above the relaxed shape: 497.9 kJ/mol

27
positions, forces
C 1.692 -2.821 -0.676 227.7 50.2 154.9
O 0.332 -2.493 -0.637 91.4 186.1 -46.8
C 0.003 -2.016 0.632 -199.2 -621.2 250.6
C -1.472 -1.633 0.723 150.1 -235.0 -748.2
C -1.620 -0.446 -0.229 126.0 174.9 121.8
N -2.418 -0.464 -1.197 -174.1 -377.6 60.4
O -2.560 0.596 -1.934 490.4 422.2 260.2
C -0.714 0.780 0.040 43.0 -265.6 -588.8
C -0.656 1.363 1.194 -118.9 240.7 415.4
C 0.201 2.470 1.388 115.3 -99.4 -164.7
C 1.234 2.800 0.327 -593.8 -89.1 580.5
C 1.900 3.896 0.728 972.6 773.9 35.1
N 2.867 4.741 0.868 -676.2 -532.1 -61.4
C 1.026 2.162 -0.836 659.8 366.8 -228.0
C 0.201 1.248 -1.049 -647.7 -647.1 165.1
H 2.027 -2.942 -1.686 -12.4 -17.5 -45.7
H 1.948 -3.692 -0.063 -64.0 -60.1 -32.8
H 2.486 -2.122 -0.147 -191.8 -13.4 -109.6
H 0.676 -1.436 1.190 115.4 125.2 -7.9
H 0.030 -3.157 1.228 5.1 290.8 -43.7
H -1.829 -1.465 1.607 -149.6 120.1 516.7
H -2.045 -2.591 0.325 84.5 214.5 44.5
H -3.190 0.479 -2.525 -425.3 -145.2 -375.0
H -1.462 1.110 1.960 142.6 33.6 -69.9
H 0.050 2.936 2.345 74.9 68.5 0.1
H 1.793 2.239 -1.609 -15.3 70.1 3.9
H 0.265 0.651 -1.916 -30.4 -34.7 -86.7

CC(=O)C[C@@H](CO)CS(C)(=O)=O:

Energy above the relaxed shape: 1083.3 kJ/mol

26
positions, forces
C -0.804 0.914 3.007 -161.5 1408.9 -1198.4
C -1.174 0.495 1.607 -145.5 -132.6 241.7
O -2.034 1.185 1.017 247.3 -236.5 -22.8
C -0.539 -1.033 1.330 332.4 416.5 -383.5
C -0.281 -1.094 -0.447 -261.6 -491.3 419.1
C -1.603 -1.728 -0.954 -394.3 674.3 1658.2
O -2.886 -0.673 -1.202 446.8 -131.2 228.9
C 0.281 -0.053 -1.265 -71.8 290.6 270.8
S 1.859 0.434 -0.628 -242.3 846.2 347.4
C 2.393 1.557 -1.936 296.1 -611.9 -110.4
O 1.750 1.305 0.734 -7.6 -335.8 -506.7
O 2.727 -0.609 -0.671 361.0 -526.4 44.7
H 0.369 1.428 2.739 -261.3 -124.2 25.4
H -0.477 0.356 3.593 367.1 -870.0 965.0
H -1.309 2.050 3.041 77.8 -329.3 128.5
H -1.110 -1.938 1.767 128.5 155.3 -77.8
H 0.818 -0.867 1.325 -407.6 -66.6 188.7
H 0.416 -1.972 -0.219 -68.4 80.3 -156.0
H -1.935 -2.377 0.040 45.5 92.9 -345.0
H -1.498 -2.037 -1.734 148.6 -701.6 -1495.9
H -2.486 -0.157 -0.437 -178.3 35.9 -109.5
H -0.392 0.845 -1.183 68.0 -60.8 -61.2
H 0.478 -0.398 -2.218 18.9 -47.0 -208.1
H 3.488 1.606 -1.723 -108.2 163.7 11.8
H 1.577 2.134 -2.034 -157.3 337.2 -58.6
H 2.491 0.810 -2.898 -72.1 163.7 204.0

CC(=O)N[C@H]1CC[C@@H](N)CC1:

Energy above the relaxed shape: 43.3 kJ/mol

27
positions, forces
C 2.134 -0.988 3.454 -285.4 5.6 -43.0
C 1.960 -0.526 2.015 138.3 -10.1 -25.8
O 2.899 0.006 1.422 -47.7 -4.9 25.5
N 0.793 -0.791 1.400 -138.9 -69.2 73.4
C 0.493 -0.347 0.050 1.2 -7.3 2.0
C -0.632 -1.204 -0.572 36.6 40.8 163.8
C -0.876 -0.722 -1.969 -200.2 -30.0 41.3
C -1.283 0.722 -2.022 -20.2 233.5 -78.6
N -2.580 0.996 -1.293 153.9 -318.9 -52.3
C -0.192 1.619 -1.378 -11.6 -137.3 9.8
C 0.090 1.114 0.061 86.2 97.3 -115.9
H 1.268 -1.659 3.752 102.2 79.5 -10.6
H 2.142 -0.094 4.064 2.6 0.3 28.0
H 3.034 -1.508 3.555 131.0 -66.2 8.8
H 0.013 -1.164 1.964 84.4 38.8 -58.2
H 1.433 -0.461 -0.518 -36.4 3.1 9.2
H -1.538 -1.071 0.088 72.5 -25.5 -78.1
H -0.301 -2.241 -0.545 -22.2 -9.9 -6.5
H -0.042 -0.925 -2.580 112.5 4.9 -73.7
H -1.700 -1.282 -2.404 -12.0 -30.6 -10.4
H -1.373 1.034 -3.125 7.9 -43.5 126.7
H -3.298 0.461 -1.770 -12.8 17.5 15.2
H -2.801 1.932 -1.363 -50.6 224.0 -26.8
H 0.719 1.517 -1.982 -8.6 6.4 11.6
H -0.476 2.660 -1.400 -16.4 30.9 9.0
H 0.899 1.723 0.471 3.7 -18.7 9.5
H -0.771 1.281 0.667 -70.1 -10.7 46.2